A relaxed molecule: calculated positions (Å); atoms in no particular order

atom x y z
C1 -1.144 0.409 -1.157
H2 0.750 0.977 0.692
H3 0.768 -1.367 -1.366
H4 0.845 1.018 -1.704
H5 2.512 0.303 2.318
H6 -3.233 0.014 -0.884
H7 3.206 -1.031 4.332
H8 -1.595 -0.930 0.409
C9 2.507 -1.430 3.600
H10 0.010 -1.421 2.408
C11 -2.391 2.895 -4.350
H12 -0.668 0.857 1.735
C13 -2.496 0.550 -1.467
C14 1.328 -1.667 0.725
H15 3.069 -2.061 2.912
H16 0.119 2.470 -3.555
C17 -2.914 1.362 -2.513
C18 0.752 -0.822 1.867
C19 -0.610 1.929 -2.968
H20 1.544 -2.692 1.023
C21 0.017 0.281 1.113
H22 1.296 0.347 3.578
H23 1.795 -2.064 4.128
C24 0.290 -1.592 -0.414
C25 -1.969 2.055 -3.267
H26 2.272 -1.219 0.404
C27 -0.703 -0.467 -0.017
N28 -2.734 3.573 -5.224
C29 -0.210 1.112 -1.925
H30 -3.964 1.461 -2.748
C31 1.786 -0.312 2.858
H32 -0.240 -2.534 -0.542

SMILES: CC[C@@H]1CC[C@H](c2ccc(C#N)cc2)C1